Computed conformers of c1snc2c1CCCSCS2 (gas phase, atoms numbered as in the SMILES, hydrogens last, from a machine-learned potential, ±0.4 kJ/mol)

conformer: shape, relative energy (kJ/mol)
1: differs in other angles, 0.00
2: differs in other angles, 5.47
3: differs in other angles, 18.54
4: differs in other angles, 18.69